**Bond dissociation enthalpies (calculated, gas phase, 298.15 K, some bonds left out, from a machine-learned potential, ±2 kJ/mol)**

**COC(=O)c1ccc(C2CC2)c(Cl)c1**

| bond | radicals formed | bond dissociation enthalpy (kJ/mol) |
| --- | --- | --- |
| C-O | methyl radical ([CH3]) + [O]C(=O)c1ccc(C2CC2)c(Cl)c1 | 368 |
| C-O | methoxy radical (C[O]) + O=[C]c1ccc(C2CC2)c(Cl)c1 | 422 |
| C-C | CO[C]=O + Clc1c[c]ccc1C1CC1 | 452 |
| C-C | COC(=O)c1cc[c]c(Cl)c1 + [CH]1CC1 | 479 |
| C-Cl | COC(=O)c1c[c]c(C2CC2)cc1 + chlorine atom ([Cl]) | 400 |
| C-H | [CH2]OC(=O)c1ccc(C2CC2)c(Cl)c1 + hydrogen atom ([H]) | 415 |
| C-H | COC(=O)c1[c]cc(C2CC2)c(Cl)c1 + hydrogen atom ([H]) | 478 |
| C-H | COC(=O)c1c[c]c(C2CC2)c(Cl)c1 + hydrogen atom ([H]) | 469 |
| C-H | COC(=O)c1ccc([C]2CC2)c(Cl)c1 + hydrogen atom ([H]) | 403 |
| C-H | COC(=O)c1ccc(C2[CH]C2)c(Cl)c1 + hydrogen atom ([H]) | 453 |
| C-H | COC(=O)c1[c]c(Cl)c(C2CC2)cc1 + hydrogen atom ([H]) | 482 |

**COC(=O)c1ccc(CN)cc1N(C)C**

| bond | radicals formed | bond dissociation enthalpy (kJ/mol) |
| --- | --- | --- |
| C-O | methyl radical ([CH3]) + CN(C)c1cc(CN)ccc1C([O])=O | 327 |
| C-O | methoxy radical (C[O]) + CN(C)c1cc(CN)ccc1[C]=O | 407 |
| C-C | CO[C]=O + CN(C)c1[c]ccc(CN)c1 | 427 |
| C-C | COC(=O)c1cc[c]cc1N(C)C + [CH2]N | 398 |
| C-N | [CH2]c1ccc(C(=O)OC)c(N(C)C)c1 + amino radical ([NH2]) | 306 |
| C-N | COC(=O)c1[c]cc(CN)cc1 + C[N]C | 379 |
| C-N | C[N]c1cc(CN)ccc1C(=O)OC + methyl radical ([CH3]) | 296 |
| C-H | [CH2]OC(=O)c1ccc(CN)cc1N(C)C + hydrogen atom ([H]) | 413 |
| C-H | COC(=O)c1[c]cc(CN)cc1N(C)C + hydrogen atom ([H]) | 470 |
| C-H | COC(=O)c1c[c]c(CN)cc1N(C)C + hydrogen atom ([H]) | 476 |
| C-H | COC(=O)c1ccc([CH]N)cc1N(C)C + hydrogen atom ([H]) | 331 |
| N-H | COC(=O)c1ccc(C[NH])cc1N(C)C + hydrogen atom ([H]) | 418 |
| C-H | COC(=O)c1ccc(CN)[c]c1N(C)C + hydrogen atom ([H]) | 469 |
| C-H | [CH2]N(C)c1cc(CN)ccc1C(=O)OC + hydrogen atom ([H]) | 377 |

**COC(=O)c1ccc(CO)cc1S(C)(=O)=O**

| bond | radicals formed | bond dissociation enthalpy (kJ/mol) |
| --- | --- | --- |
| C-O | methyl radical ([CH3]) + CS(=O)(=O)c1cc(CO)ccc1C([O])=O | 373 |
| C-O | methoxy radical (C[O]) + CS(=O)(=O)c1cc(CO)ccc1[C]=O | 423 |
| C-C | CO[C]=O + CS(=O)(=O)c1[c]ccc(CO)c1 | 441 |
| C-C | COC(=O)c1cc[c]cc1S(C)(=O)=O + [CH2]O | 418 |
| C-O | [CH2]c1ccc(C(=O)OC)c(S(C)(=O)=O)c1 + hydroxyl radical ([OH]) | 339 |
| C-S | COC(=O)c1[c]cc(CO)cc1 + C[S](=O)=O | 332 |
| C-S | COC(=O)c1ccc(CO)cc1[S](=O)=O + methyl radical ([CH3]) | 302 |
| C-H | [CH2]OC(=O)c1ccc(CO)cc1S(C)(=O)=O + hydrogen atom ([H]) | 419 |
| C-H | COC(=O)c1[c]cc(CO)cc1S(C)(=O)=O + hydrogen atom ([H]) | 476 |
| C-H | COC(=O)c1c[c]c(CO)cc1S(C)(=O)=O + hydrogen atom ([H]) | 475 |
| C-H | COC(=O)c1ccc([CH]O)cc1S(C)(=O)=O + hydrogen atom ([H]) | 342 |
| O-H | COC(=O)c1ccc(C[O])cc1S(C)(=O)=O + hydrogen atom ([H]) | 439 |
| C-H | COC(=O)c1ccc(CO)[c]c1S(C)(=O)=O + hydrogen atom ([H]) | 480 |
| C-H | [CH2]S(=O)(=O)c1cc(CO)ccc1C(=O)OC + hydrogen atom ([H]) | 435 |

**COC(=O)c1ccc(Cl)cc1CN**

| bond | radicals formed | bond dissociation enthalpy (kJ/mol) |
| --- | --- | --- |
| C-O | methyl radical ([CH3]) + NCc1cc(Cl)ccc1C([O])=O | 367 |
| C-O | methoxy radical (C[O]) + NCc1cc(Cl)ccc1[C]=O | 418 |
| C-C | CO[C]=O + NCc1[c]ccc(Cl)c1 | 449 |
| C-Cl | COC(=O)c1cc[c]cc1CN + chlorine atom ([Cl]) | 405 |
| C-C | COC(=O)c1[c]cc(Cl)cc1 + [CH2]N | 401 |
| C-N | [CH2]c1cc(Cl)ccc1C(=O)OC + amino radical ([NH2]) | 312 |
| C-H | [CH2]OC(=O)c1ccc(Cl)cc1CN + hydrogen atom ([H]) | 416 |
| C-H | COC(=O)c1[c]cc(Cl)cc1CN + hydrogen atom ([H]) | 474 |
| C-H | COC(=O)c1c[c]c(Cl)cc1CN + hydrogen atom ([H]) | 481 |
| C-H | COC(=O)c1ccc(Cl)[c]c1CN + hydrogen atom ([H]) | 479 |
| C-H | COC(=O)c1ccc(Cl)cc1[CH]N + hydrogen atom ([H]) | 330 |
| N-H | COC(=O)c1ccc(Cl)cc1C[NH] + hydrogen atom ([H]) | 419 |

**COC(=O)c1ccc(F)cc1C(=O)O**

| bond | radicals formed | bond dissociation enthalpy (kJ/mol) |
| --- | --- | --- |
| C-O | methyl radical ([CH3]) + [O]C(=O)c1ccc(F)cc1C(=O)O | 370 |
| C-O | methoxy radical (C[O]) + O=[C]c1ccc(F)cc1C(=O)O | 411 |
| C-C | CO[C]=O + O=C(O)c1[c]ccc(F)c1 | 433 |
| C-F | COC(=O)c1cc[c]cc1C(=O)O + fluorine atom ([F]) | 528 |
| C-C | COC(=O)c1[c]cc(F)cc1 + O=[C]O | 422 |
| C-O | COC(=O)c1ccc(F)cc1[C]=O + hydroxyl radical ([OH]) | 444 |
| C-H | [CH2]OC(=O)c1ccc(F)cc1C(=O)O + hydrogen atom ([H]) | 418 |
| C-H | COC(=O)c1[c]cc(F)cc1C(=O)O + hydrogen atom ([H]) | 475 |
| C-H | COC(=O)c1c[c]c(F)cc1C(=O)O + hydrogen atom ([H]) | 484 |
| C-H | COC(=O)c1ccc(F)[c]c1C(=O)O + hydrogen atom ([H]) | 487 |
| O-H | COC(=O)c1ccc(F)cc1C([O])=O + hydrogen atom ([H]) | 458 |

**COC(=O)c1ccc(S(C)(=O)=O)cc1C(C)=O**

| bond | radicals formed | bond dissociation enthalpy (kJ/mol) |
| --- | --- | --- |
| C-O | methyl radical ([CH3]) + CC(=O)c1cc(S(C)(=O)=O)ccc1C([O])=O | 375 |
| C-O | methoxy radical (C[O]) + CC(=O)c1cc(S(C)(=O)=O)ccc1[C]=O | 426 |
| C-C | CO[C]=O + CC(=O)c1[c]ccc(S(C)(=O)=O)c1 | 426 |
| C-S | COC(=O)c1cc[c]cc1C(C)=O + C[S](=O)=O | 343 |
| C-S | COC(=O)c1ccc([S](=O)=O)cc1C(C)=O + methyl radical ([CH3]) | 303 |
| C-C | COC(=O)c1[c]cc(S(C)(=O)=O)cc1 + acetyl radical (C[C]=O) | 392 |
| C-C | COC(=O)c1ccc(S(C)(=O)=O)cc1[C]=O + methyl radical ([CH3]) | 335 |
| C-H | COC(=O)c1[c]cc(S(C)(=O)=O)cc1C(C)=O + hydrogen atom ([H]) | 477 |
| C-H | COC(=O)c1c[c]c(S(C)(=O)=O)cc1C(C)=O + hydrogen atom ([H]) | 481 |
| C-H | [CH2]S(=O)(=O)c1ccc(C(=O)OC)c(C(C)=O)c1 + hydrogen atom ([H]) | 437 |
| C-H | COC(=O)c1ccc(S(C)(=O)=O)[c]c1C(C)=O + hydrogen atom ([H]) | 476 |
| C-H | [CH2]C(=O)c1cc(S(C)(=O)=O)ccc1C(=O)OC + hydrogen atom ([H]) | 403 |

**COC(=O)c1ccc(S)cc1Cl**

| bond | radicals formed | bond dissociation enthalpy (kJ/mol) |
| --- | --- | --- |
| C-O | methyl radical ([CH3]) + [O]C(=O)c1ccc(S)cc1Cl | 359 |
| C-O | methoxy radical (C[O]) + O=[C]c1ccc(S)cc1Cl | 408 |
| C-C | CO[C]=O + Sc1cc[c]c(Cl)c1 | 440 |
| C-S | COC(=O)c1cc[c]cc1Cl + sulfanyl radical ([SH]) | 369 |
| C-Cl | COC(=O)c1[c]cc(S)cc1 + chlorine atom ([Cl]) | 386 |
| C-H | [CH2]OC(=O)c1ccc(S)cc1Cl + hydrogen atom ([H]) | 416 |
| C-H | COC(=O)c1[c]cc(S)cc1Cl + hydrogen atom ([H]) | 479 |
| C-H | COC(=O)c1c[c]c(S)cc1Cl + hydrogen atom ([H]) | 476 |
| S-H | COC(=O)c1ccc([S])cc1Cl + hydrogen atom ([H]) | 343 |
| C-H | COC(=O)c1ccc(S)[c]c1Cl + hydrogen atom ([H]) | 479 |

**COC(=O)c1ccc([N+](=O)[O-])c(NC(C)=O)c1**

| bond | radicals formed | bond dissociation enthalpy (kJ/mol) |
| --- | --- | --- |
| C-O | methyl radical ([CH3]) + CC(=O)Nc1cc(C([O])=O)ccc1[N+](=O)[O-] | 373 |
| C-O | methoxy radical (C[O]) + CC(=O)Nc1cc([C]=O)ccc1[N+](=O)[O-] | 425 |
| C-C | CO[C]=O + CC(=O)Nc1c[c]ccc1[N+](=O)[O-] | 446 |
| C-N | COC(=O)c1c[c]c([N+](=O)[O-])cc1 + CC([NH])=O | 470 |
| C-N | COC(=O)c1ccc([N+](=O)[O-])c([NH])c1 + acetyl radical (C[C]=O) | 363 |
| C-C | COC(=O)c1ccc([N+](=O)[O-])c(N[C]=O)c1 + methyl radical ([CH3]) | 374 |
| C-H | [CH2]OC(=O)c1ccc([N+](=O)[O-])c(NC(C)=O)c1 + hydrogen atom ([H]) | 416 |
| C-H | COC(=O)c1[c]cc([N+](=O)[O-])c(NC(C)=O)c1 + hydrogen atom ([H]) | 485 |
| C-H | COC(=O)c1c[c]c([N+](=O)[O-])c(NC(C)=O)c1 + hydrogen atom ([H]) | 480 |
| N-H | COC(=O)c1ccc([N+](=O)[O-])c([N]C(C)=O)c1 + hydrogen atom ([H]) | 432 |
| C-H | [CH2]C(=O)Nc1cc(C(=O)OC)ccc1[N+](=O)[O-] + hydrogen atom ([H]) | 409 |
| C-H | COC(=O)c1[c]c(NC(C)=O)c([N+](=O)[O-])cc1 + hydrogen atom ([H]) | 474 |
| C-N | COC(=O)c1cc[c]c(NC(C)=O)c1 + O=[N+][O-] | 303 |